Calculated bond dissociation enthalpies (gas phase, 298.15 K, ±0.02 eV)

**[N-]=[N+]=CCCC[N+](=O)[O-]**

bond: radicals formed; bond dissociation enthalpy (eV)
- C-H: [N-]=[N+]=CC[CH]C[N+](=O)[O-] + hydrogen atom ([H]); 4.325
- C-H: [N-]=[N+]=CCC[CH][N+](=O)[O-] + hydrogen atom ([H]); 4.212
- C-H: [N-]=[N+]=[C]CCC[N+](=O)[O-] + hydrogen atom ([H]); 4.138
- C-C: [CH2]CC=[N+]=[N-] + [CH2][N+](=O)[O-]; 3.960
- C-C: [CH]=[N+]=[N-] + [CH2]CC[N+](=O)[O-]; 3.745
- C-H: [N-]=[N+]=C[CH]CC[N+](=O)[O-] + hydrogen atom ([H]); 3.213
- C-C: [CH2]C=[N+]=[N-] + [CH2]C[N+](=O)[O-]; 3.155
- C-N: [CH2]CCC=[N+]=[N-] + O=[N+][O-]; 2.697

**C=Cc1cc(-c2ccc(N)cc2)on1**

- C-C: C=Cc1c[c]on1 + Nc1cc[c]cc1; 5.563
- C-C: vinyl radical ([CH]=C) + Nc1ccc(-c2c[c]no2)cc1; 5.273
- C-H: C=Cc1[c]c(-c2ccc(N)cc2)on1 + hydrogen atom ([H]); 5.229
- C-H: C=Cc1cc(-c2[c]cc(N)cc2)on1 + hydrogen atom ([H]); 4.941
- C-H: C=Cc1cc(-c2c[c]c(N)cc2)on1 + hydrogen atom ([H]); 4.922
- C-H: [CH]=Cc1cc(-c2ccc(N)cc2)on1 + hydrogen atom ([H]); 4.838
- C-H: C=[C]c1cc(-c2ccc(N)cc2)on1 + hydrogen atom ([H]); 4.691
- C-N: C=Cc1cc(-c2cc[c]cc2)on1 + amino radical ([NH2]); 4.566
- N-H: C=Cc1cc(-c2ccc([NH])cc2)on1 + hydrogen atom ([H]); 3.910

**CC(C)CC=Cc1cccc(C(N)=O)c1**

- C-C: [CH]=CCC(C)C + NC(=O)c1c[c]ccc1; 5.084
- C-H: CC(C)CC=Cc1c[c]cc(C(N)=O)c1 + hydrogen atom ([H]); 4.891
- C-H: CC(C)CC=Cc1[c]ccc(C(N)=O)c1 + hydrogen atom ([H]); 4.867
- C-H: CC(C)CC=Cc1cc[c]c(C(N)=O)c1 + hydrogen atom ([H]); 4.819
- N-H: CC(C)CC=Cc1cccc(C([NH])=O)c1 + hydrogen atom ([H]); 4.785
- C-H: CC(C)CC=Cc1[c]c(C(N)=O)ccc1 + hydrogen atom ([H]); 4.785
- C-H: CC(C)C[C]=Cc1cccc(C(N)=O)c1 + hydrogen atom ([H]); 4.683
- C-H: CC(C)CC=[C]c1cccc(C(N)=O)c1 + hydrogen atom ([H]); 4.519
- C-H: [CH2]C(C)CC=Cc1cccc(C(N)=O)c1 + hydrogen atom ([H]); 4.413
- C-C: [CH2]C(C)C + [CH]=Cc1cccc(C(N)=O)c1; 4.404
- C-C: CC(C)CC=Cc1c[c]ccc1 + N[C]=O; 4.359
- C-N: CC(C)CC=Cc1cccc([C]=O)c1 + amino radical ([NH2]); 4.246
- C-H: C[C](C)CC=Cc1cccc(C(N)=O)c1 + hydrogen atom ([H]); 4.215
- C-C: methyl radical ([CH3]) + C[CH]CC=Cc1cccc(C(N)=O)c1; 3.855
- C-H: CC(C)[CH]C=Cc1cccc(C(N)=O)c1 + hydrogen atom ([H]); 3.498
- C-C: isopropyl radical (C[CH]C) + [CH2]C=Cc1cccc(C(N)=O)c1; 3.006

**C#Cc1ccc(NC(C)=O)cn1**

- C-C: [C]#C + CC(=O)Nc1cc[c]nc1; 5.833
- C-H: [C]#Cc1ccc(NC(C)=O)cn1 + hydrogen atom ([H]); 5.691
- C-H: C#Cc1[c]cc(NC(C)=O)cn1 + hydrogen atom ([H]); 4.931
- C-H: C#Cc1c[c]c(NC(C)=O)cn1 + hydrogen atom ([H]); 4.911
- C-N: C#Cc1cc[c]cn1 + CC([NH])=O; 4.802
- C-H: C#Cc1ccc(NC(C)=O)[c]n1 + hydrogen atom ([H]); 4.588
- C-H: C#Cc1ccc(NC([CH2])=O)cn1 + hydrogen atom ([H]); 4.247
- N-H: C#Cc1ccc([N]C(C)=O)cn1 + hydrogen atom ([H]); 4.171
- C-C: C#Cc1ccc(N[C]=O)cn1 + methyl radical ([CH3]); 3.849
- C-N: C#Cc1ccc([NH])cn1 + acetyl radical (C[C]=O); 3.574